Geometry, calculated (gas phase, Å, at the energy minimum):

22
C6H12N2O2
H 0.80 2.03 -2.41
H 1.39 1.78 -0.09
C -0.07 0.38 -0.50
O 0.13 -1.91 2.29
O 2.26 -2.79 2.61
N 0.40 -1.41 1.01
C 0.13 2.40 -1.61
H -0.81 0.15 1.59
C -1.42 0.58 -1.21
H 0.25 3.48 -1.54
H 0.59 -0.21 -1.14
C -0.20 -0.30 0.82
H -2.23 0.59 -0.48
H 0.56 -3.51 3.39
H 2.59 -2.48 1.76
H -1.50 1.91 -2.97
H 0.74 -3.74 1.61
N 0.40 1.75 -0.33
H -1.61 -0.23 -1.91
H -2.00 2.66 -1.46
C 0.91 -3.07 2.46
C -1.30 1.96 -1.90
SMILES: OCO/N=C/[C@H]1CCCN1

12
C5H3N3O
C -0.23 0.36 1.63
C 0.14 -0.13 0.39
C -0.48 0.52 -0.67
H 0.15 -0.03 2.57
H 1.21 -1.52 -2.38
N -1.65 1.91 0.64
H 1.63 -1.84 0.28
O -0.09 0.00 -1.86
C 0.99 -1.13 -0.21
N -1.35 1.50 -0.58
C 0.80 -0.99 -1.54
N -1.11 1.35 1.72
SMILES: c1cc2cnnnc2o1